**Reaction thermochemistry, computed (gas phase, 298.15 K, ±3 kJ/mol)**

| reaction | type | ΔH (kJ/mol) | ΔG (kJ/mol) | log10 K |
| --- | --- | --- | --- | --- |
| C=C(C)CC(=O)CC(O)CO -> C=C(C)CC(=O)C=CCO + water (O) | loss of water | 53 | 1 | -0.2 |